# Calculated geometry and vibrations (gas phase, Å, at the energy minimum)

## C/C(=C/c1ccc(C(F)(F)F)cc1)CO, C11H11F3O

26
C/C(=C/c1ccc(C(F)(F)F)cc1)CO
C 1.507 -1.848 3.047
C 1.084 -1.263 1.734
C -0.040 -0.540 1.618
C -0.538 0.144 0.414
C -1.911 0.148 0.149
C -2.422 0.789 -0.969
C -1.559 1.454 -1.833
C -2.096 2.114 -3.066
F -3.362 2.515 -2.913
F -2.079 1.283 -4.121
F -1.377 3.188 -3.414
C -0.193 1.482 -1.574
C 0.313 0.836 -0.454
C 1.995 -1.551 0.578
O 3.109 -0.657 0.653
H 0.814 -1.585 3.843
H 2.499 -1.482 3.314
H 1.570 -2.936 2.985
H -0.670 -0.447 2.497
H -2.583 -0.363 0.826
H -3.484 0.782 -1.165
H 0.469 2.025 -2.233
H 1.370 0.889 -0.233
H 1.469 -1.433 -0.371
H 2.342 -2.586 0.654
H 3.776 -0.959 0.034

Vibrational wavenumbers, cm⁻¹: 6, 49, 57, 73, 114, 150, 183, 203, 236, 255, 269, 282, 354, 392, 402, 418, 434, 487, 514, 584, 593, 619, 643, 670, 751, 776, 824, 844, 868, 874, 898, 979, 983, 1008, 1037, 1047, 1067, 1079, 1093, 1130, 1174, 1200, 1208, 1210, 1238, 1246, 1295, 1326, 1348, 1359, 1376, 1417, 1442, 1460, 1486, 1500, 1534, 1558, 1618, 1666, 1713, 3016, 3030, 3072, 3094, 3128, 3140, 3183, 3192, 3209, 3212, 3842
Zero-point energy: 525 kJ/mol
Entropy at 298.15 K (vibrations below 60 cm^-1 counted as 60): 500.7 J/(mol K)
Rotational constants (GHz): 1.531, 0.252, 0.230

## C/C(=C\c1ccc(C(F)(F)F)cc1)[Si](C)(C)C, C13H17F3Si

34
C/C(=C\c1ccc(C(F)(F)F)cc1)[Si](C)(C)C
C -1.440 1.092 -0.902
C -0.823 -0.280 -0.779
C 0.212 -0.562 0.037
C 0.923 0.345 0.956
C 0.276 1.337 1.700
C 0.990 2.161 2.559
C 2.365 2.005 2.686
C 3.123 2.871 3.646
F 3.088 2.378 4.894
F 2.617 4.108 3.708
F 4.413 2.984 3.311
C 3.025 1.010 1.972
C 2.303 0.185 1.123
Si -1.536 -1.624 -1.874
C -1.239 -1.168 -3.663
C -0.738 -3.269 -1.501
C -3.378 -1.718 -1.562
H -0.745 1.888 -0.637
H -1.780 1.270 -1.923
H -2.319 1.185 -0.261
H 0.623 -1.567 0.012
H -0.795 1.449 1.627
H 0.479 2.924 3.129
H 4.092 0.885 2.079
H 2.815 -0.591 0.569
H -1.707 -0.217 -3.919
H -0.172 -1.082 -3.872
H -1.652 -1.928 -4.328
H 0.331 -3.258 -1.720
H -1.190 -4.051 -2.114
H -0.867 -3.550 -0.455
H -3.588 -1.998 -0.529
H -3.846 -2.458 -2.213
H -3.859 -0.758 -1.754

Vibrational wavenumbers, cm⁻¹: 10, 29, 35, 44, 79, 108, 132, 146, 157, 166, 174, 186, 193, 204, 207, 226, 259, 283, 322, 340, 390, 408, 417, 428, 481, 525, 584, 606, 607, 642, 650, 678, 700, 701, 727, 752, 762, 769, 783, 835, 851, 858, 863, 866, 873, 903, 981, 988, 994, 1036, 1048, 1091, 1126, 1152, 1174, 1204, 1206, 1238, 1287, 1287, 1295, 1320, 1342, 1358, 1377, 1409, 1441, 1458, 1460, 1462, 1470, 1471, 1478, 1494, 1505, 1554, 1617, 1656, 1666, 3022, 3026, 3027, 3028, 3083, 3108, 3109, 3110, 3111, 3112, 3114, 3114, 3131, 3181, 3200, 3212, 3217
Zero-point energy: 703 kJ/mol
Entropy at 298.15 K (vibrations below 60 cm^-1 counted as 60): 595.7 J/(mol K)
Rotational constants (GHz): 1.247, 0.139, 0.135